**Calculated conformers (isolated molecules, atoms numbered as in the SMILES, hydrogens last, from a machine-learned potential, ±0.4 kJ/mol)**

CC(=O)OC[C@@H](C)CC(=O)O

conformer,shape,ΔE (kJ/mol)
1,C1-C2-O4-C5 179°; C2-O4-C5-C6 179°; O4-C5-C6-C7 174°; C5-C6-C8-C9 169°; C6-C8-C9-O10 -16°,0.0
2,C1-C2-O4-C5 179°; C2-O4-C5-C6 178°; O4-C5-C6-C7 -64°; C5-C6-C8-C9 65°; C6-C8-C9-O10 16°,0.8
3,C1-C2-O4-C5 -180°; C2-O4-C5-C6 104°; O4-C5-C6-C7 -64°; C5-C6-C8-C9 67°; C6-C8-C9-O10 9°,1.2
4,C1-C2-O4-C5 180°; C2-O4-C5-C6 -180°; O4-C5-C6-C7 -64°; C5-C6-C8-C9 164°; C6-C8-C9-O10 -15°,1.2
5,C1-C2-O4-C5 -180°; C2-O4-C5-C6 -83°; O4-C5-C6-C7 180°; C5-C6-C8-C9 -63°; C6-C8-C9-O10 7°,2.2

CC(=O)OC[C@@H](C)CC1CC1

conformer,shape,ΔE (kJ/mol)
1,C1-C2-O4-C5 180°; C2-O4-C5-C6 -179°; O4-C5-C6-C7 -64°; C5-C6-C8-C9 58°; C6-C8-C9-C10 -90°,0.0
2,C1-C2-O4-C5 -179°; C2-O4-C5-C6 82°; O4-C5-C6-C7 60°; C5-C6-C8-C9 174°; C6-C8-C9-C10 -80°,1.6
3,C1-C2-O4-C5 -180°; C2-O4-C5-C6 178°; O4-C5-C6-C7 175°; C5-C6-C8-C9 -59°; C6-C8-C9-C10 160°,1.7
4,C1-C2-O4-C5 -180°; C2-O4-C5-C6 180°; O4-C5-C6-C7 62°; C5-C6-C8-C9 174°; C6-C8-C9-C10 -150°,2.1
5,C1-C2-O4-C5 180°; C2-O4-C5-C6 179°; O4-C5-C6-C7 -63°; C5-C6-C8-C9 169°; C6-C8-C9-C10 -150°,3.0

CC(C)C[C@@H](C)CBr

conformer,shape,ΔE (kJ/mol)
1,C1-C2-C4-C5 -58°; C2-C4-C5-C6 -179°; C4-C5-C7-Br8 -59°,0.0
2,C1-C2-C4-C5 179°; C2-C4-C5-C6 58°; C4-C5-C7-Br8 170°,1.8
3,C1-C2-C4-C5 -178°; C2-C4-C5-C6 61°; C4-C5-C7-Br8 66°,2.3
4,C1-C2-C4-C5 59°; C2-C4-C5-C6 59°; C4-C5-C7-Br8 -65°,2.6
5,C1-C2-C4-C5 -176°; C2-C4-C5-C6 176°; C4-C5-C7-Br8 173°,2.9

CC(C)C[C@@H](C)CC(=O)O

conformer,shape,ΔE (kJ/mol)
1,C1-C2-C4-C5 58°; C2-C4-C5-C6 60°; C4-C5-C7-C8 69°; C5-C7-C8-O9 19°; C7-C8-O10-H26 -177°,0.0
2,C1-C2-C4-C5 -56°; C2-C4-C5-C6 179°; C4-C5-C7-C8 -180°; C5-C7-C8-O9 116°; C7-C8-O10-H26 179°,1.4
3,C1-C2-C4-C5 -180°; C2-C4-C5-C6 59°; C4-C5-C7-C8 59°; C5-C7-C8-O9 -121°; C7-C8-O10-H26 -180°,1.7
4,C1-C2-C4-C5 57°; C2-C4-C5-C6 57°; C4-C5-C7-C8 176°; C5-C7-C8-O9 113°; C7-C8-O10-H26 179°,1.8
5,C1-C2-C4-C5 172°; C2-C4-C5-C6 176°; C4-C5-C7-C8 84°; C5-C7-C8-O9 35°; C7-C8-O10-H26 -177°,2.3

CC(C)CC(C)CC(C)C

conformer,shape,ΔE (kJ/mol)
1,C1-C2-C4-C5 -179°; C2-C4-C5-C6 178°; C4-C5-C7-C8 -178°; C5-C7-C8-C9 179°,0.0
2,C1-C2-C4-C5 60°; C2-C4-C5-C6 137°; C4-C5-C7-C8 175°; C5-C7-C8-C9 179°,8.7
3,C1-C2-C4-C5 140°; C2-C4-C5-C6 59°; C4-C5-C7-C8 176°; C5-C7-C8-C9 -179°,9.4
4,C1-C2-C4-C5 179°; C2-C4-C5-C6 -180°; C4-C5-C7-C8 -69°; C5-C7-C8-C9 79°,11.3
5,C1-C2-C4-C5 142°; C2-C4-C5-C6 -67°; C4-C5-C7-C8 174°; C5-C7-C8-C9 179°,12.3

CC(C)C[C@@H](C)CC(F)(F)F

conformer,shape,ΔE (kJ/mol)
1,C1-C2-C4-C5 -179°; C2-C4-C5-C6 177°; C4-C5-C7-C8 177°; C5-C7-C8-F9 73°,0.0
2,C1-C2-C4-C5 58°; C2-C4-C5-C6 56°; C4-C5-C7-C8 69°; C5-C7-C8-F9 -70°,0.7
3,C1-C2-C4-C5 58°; C2-C4-C5-C6 61°; C4-C5-C7-C8 -64°; C5-C7-C8-F9 -58°,6.3
4,C1-C2-C4-C5 166°; C2-C4-C5-C6 139°; C4-C5-C7-C8 63°; C5-C7-C8-F9 52°,6.6
5,C1-C2-C4-C5 -177°; C2-C4-C5-C6 142°; C4-C5-C7-C8 157°; C5-C7-C8-F9 63°,7.1